**Computed isomers (isolated molecules, 298.15 K, ±1.3 kJ/mol)**

C4H7NO2SSi

isomer: relative enthalpy (kJ/mol)
- O=C1NC(=O)[C@@H](S)[C@@H]1[SiH3]: 0
- C[S@@](=O)c1cc([SiH3])no1: 332

C7H9NO3

- CC(=O)O/C=C\C=C\C(N)=O: 0
- CC(=O)O/C=C/C=C/C(N)=O: 0
- CC(=O)O/C=C/C=C\C(N)=O: 4
- CC(=O)O/C=C\C=C/C(N)=O: 6